Conformers (computed, gas phase, atoms numbered as in the SMILES, hydrogens last, from a machine-learned potential, ±0.1 kcal/mol):

CC(=O)N[C@]1(C(=O)N[C@H]2C[C@H](S)[C@@H]2C#N)[C@@H](Cl)CS[C@@H]1C:

conformer: shape, relative energy (kcal/mol)
1: C1-C2-N4-C5 170°; C2-N4-C5-C6 74°; N4-C5-C6-O7 122°; C5-C6-N8-C9 -177°; C6-N8-C9-C10 -170°; hydrogen bond N8-H···O3 1.83 Å, 0.00
2: C1-C2-N4-C5 169°; C2-N4-C5-C6 75°; N4-C5-C6-O7 121°; C5-C6-N8-C9 -179°; C6-N8-C9-C10 -169°; hydrogen bond N8-H···O3 1.84 Å, 2.17
3: C1-C2-N4-C5 170°; C2-N4-C5-C6 74°; N4-C5-C6-O7 123°; C5-C6-N8-C9 -179°; C6-N8-C9-C10 73°; hydrogen bond N8-H···O3 1.82 Å, 2.27
4: C1-C2-N4-C5 158°; C2-N4-C5-C6 -58°; N4-C5-C6-O7 -21°; C5-C6-N8-C9 -178°; C6-N8-C9-C10 175°, 3.06
5: C1-C2-N4-C5 178°; C2-N4-C5-C6 -74°; N4-C5-C6-O7 -117°; C5-C6-N8-C9 -178°; C6-N8-C9-C10 119°; hydrogen bond N8-H···O3 1.86 Å, 3.72

CC(=O)N[C@]1(C(=O)N[C@H]2C[C@@H](S)[C@H]2C#N)[C@@H](Cl)CS[C@@H]1C:

1: C1-C2-N4-C5 -178°; C2-N4-C5-C6 71°; N4-C5-C6-O7 115°; C5-C6-N8-C9 169°; C6-N8-C9-C10 -168°; hydrogen bond N8-H···O3 1.83 Å, 0.00
2: C1-C2-N4-C5 159°; C2-N4-C5-C6 -57°; N4-C5-C6-O7 -24°; C5-C6-N8-C9 180°; C6-N8-C9-C10 174°, 1.19
3: C1-C2-N4-C5 178°; C2-N4-C5-C6 -73°; N4-C5-C6-O7 -126°; C5-C6-N8-C9 170°; C6-N8-C9-C10 177°; hydrogen bond N8-H···O3 1.87 Å, 2.28
4: C1-C2-N4-C5 159°; C2-N4-C5-C6 -57°; N4-C5-C6-O7 -24°; C5-C6-N8-C9 180°; C6-N8-C9-C10 173°, 3.26
5: C1-C2-N4-C5 -175°; C2-N4-C5-C6 -59°; N4-C5-C6-O7 150°; C5-C6-N8-C9 167°; C6-N8-C9-C10 140°, 4.37

CC(=O)N[C@]1(C(=O)N[C@H]2C[C@@H](S)[C@@H]2C#N)[C@@H](C)SC[C@H]1Cl:

1: C1-C2-N4-C5 178°; C2-N4-C5-C6 -176°; N4-C5-C6-O7 8°; C5-C6-N8-C9 179°; C6-N8-C9-C10 73°; hydrogen bond N4-H···O7 1.99 Å, 0.00
2: C1-C2-N4-C5 174°; C2-N4-C5-C6 -175°; N4-C5-C6-O7 11°; C5-C6-N8-C9 -176°; C6-N8-C9-C10 81°; hydrogen bond N4-H···O7 1.99 Å, 2.51
3: C1-C2-N4-C5 178°; C2-N4-C5-C6 72°; N4-C5-C6-O7 143°; C5-C6-N8-C9 -175°; C6-N8-C9-C10 -57°; hydrogen bond N8-H···O3 1.86 Å, 3.21
4: C1-C2-N4-C5 172°; C2-N4-C5-C6 -50°; N4-C5-C6-O7 -46°; C5-C6-N8-C9 -175°; C6-N8-C9-C10 -55°, 4.26
5: C1-C2-N4-C5 177°; C2-N4-C5-C6 73°; N4-C5-C6-O7 144°; C5-C6-N8-C9 -174°; C6-N8-C9-C10 -59°; hydrogen bond N8-H···O3 1.87 Å, 4.97

CC(=O)N[C@]1(C(=O)NP(C)C)COC[C@@H]1C(=O)O:

1: C1-C2-N4-C5 178°; C2-N4-C5-C6 73°; N4-C5-C6-O7 114°; C5-C6-N8-P9 -179°; C6-N8-P9-C10 -179°; hydrogen bond N4-H···O17 1.93 Å; hydrogen bond N8-H···O3 1.88 Å, 0.00
2: C1-C2-N4-C5 -160°; C2-N4-C5-C6 64°; N4-C5-C6-O7 20°; C5-C6-N8-P9 179°; C6-N8-P9-C10 -49°; hydrogen bond N8-H···O13 2.00 Å, 1.35
3: C1-C2-N4-C5 -164°; C2-N4-C5-C6 -68°; N4-C5-C6-O7 154°; C5-C6-N8-P9 175°; C6-N8-P9-C10 57°, 1.76
4: C1-C2-N4-C5 176°; C2-N4-C5-C6 76°; N4-C5-C6-O7 118°; C5-C6-N8-P9 -177°; C6-N8-P9-C10 180°; hydrogen bond N4-H···O17 1.87 Å; hydrogen bond N8-H···O3 1.84 Å, 1.99
5: C1-C2-N4-C5 -162°; C2-N4-C5-C6 -69°; N4-C5-C6-O7 154°; C5-C6-N8-P9 -178°; C6-N8-P9-C10 -176°, 3.59

CC(=O)N[C@]1(C(=O)O)[C@H](Cl)[C@]1(C=O)[Si](C)(C)CC=O:

1: C1-C2-N4-C5 172°; C2-N4-C5-C6 71°; N4-C5-C6-O7 132°; C5-C6-O8-H24 -5°; C9-C11-C12-O13 -41°; hydrogen bond N4-H···O19 1.87 Å; hydrogen bond O8-H···O3 1.65 Å, 0.00
2: C1-C2-N4-C5 -178°; C2-N4-C5-C6 -72°; N4-C5-C6-O7 -127°; C5-C6-O8-H24 2°; C9-C11-C12-O13 -139°; hydrogen bond O8-H···O3 1.70 Å, 1.88
3: C1-C2-N4-C5 -175°; C2-N4-C5-C6 62°; N4-C5-C6-O7 -165°; C5-C6-O8-H24 180°; C9-C11-C12-O13 148°; hydrogen bond N4-H···O19 1.91 Å, 2.32
4: C1-C2-N4-C5 -178°; C2-N4-C5-C6 -52°; N4-C5-C6-O7 153°; C5-C6-O8-H24 179°; C9-C11-C12-O13 -174°, 3.34
5: C1-C2-N4-C5 -170°; C2-N4-C5-C6 62°; N4-C5-C6-O7 -164°; C5-C6-O8-H24 180°; C9-C11-C12-O13 148°, 5.85

CC(=O)N[C@]1(C(=O)O)[C@@H](Cl)[C@@]1(C=O)[Si](C)(C)CC=O:

1: C1-C2-N4-C5 173°; C2-N4-C5-C6 74°; N4-C5-C6-O7 125°; C5-C6-O8-H24 -3°; C9-C11-C12-O13 -114°; hydrogen bond N4-H···O13 2.05 Å; hydrogen bond O8-H···O3 1.69 Å, 0.00
2: C1-C2-N4-C5 173°; C2-N4-C5-C6 75°; N4-C5-C6-O7 124°; C5-C6-O8-H24 -3°; C9-C11-C12-O13 -117°; hydrogen bond N4-H···O13 2.11 Å; hydrogen bond O8-H···O3 1.70 Å, 1.07
3: C1-C2-N4-C5 176°; C2-N4-C5-C6 -58°; N4-C5-C6-O7 148°; C5-C6-O8-H24 180°; C9-C11-C12-O13 15°, 2.96
4: C1-C2-N4-C5 175°; C2-N4-C5-C6 -67°; N4-C5-C6-O7 156°; C5-C6-O8-H24 -179°; C9-C11-C12-O13 21°, 3.06
5: C1-C2-N4-C5 -166°; C2-N4-C5-C6 -81°; N4-C5-C6-O7 -119°; C5-C6-O8-H24 -2°; C9-C11-C12-O13 -12°; hydrogen bond O8-H···O3 1.72 Å, 3.18